## Reaction enthalpies from bond strengths, calculated (isolated molecules, 298.15 K, bond dissociation enthalpies in kJ/mol, ±2 kJ/mol)

CC(=O)CC(O)C(C)O + hydrogen ([H][H]) -> CC(=O)CCC(C)O + water (O): ΔH -63.0 kJ/mol
  broken: C-O in CC(=O)CC(O)C(C)O 410.7, H-H in hydrogen ([H][H]) 435.4
  formed: C-H in CC(=O)CCC(C)O 412.7, O-H in water (O) 496.4

CCS(=O)(=O)NCN + methane (C) -> ethylamine (CCN) + CCS(N)(=O)=O: ΔH 7.0 kJ/mol
  broken: C-N in CCS(=O)(=O)NCN 357.4, C-H in methane (C) 438.0
  formed: C-C in ethylamine (CCN) 345.1, N-H in CCS(N)(=O)=O 443.3

O=C(O)C1CCNC1 + hydrogen fluoride (F) -> FC1CCNC1 + formic acid (O=CO): ΔH 67.6 kJ/mol
  broken: C-C in O=C(O)C1CCNC1 380.8, F-H in hydrogen fluoride (F) 570.3
  formed: C-F in FC1CCNC1 471.9, C-H in formic acid (O=CO) 411.6

COC(=O)CN=CCN + hydrogen fluoride (F) -> COC(=O)CN=CCF + ammonia (N): ΔH 20.9 kJ/mol
  broken: C-N in COC(=O)CN=CCN 316.0, F-H in hydrogen fluoride (F) 570.3
  formed: C-F in COC(=O)CN=CCF 416.8, N-H in ammonia (N) 448.6